Relaxed molecules: calculated positions (bohr); atoms in the order of the SMILES, hydrogens last

| atom | x (bohr) | y (bohr) | z (bohr) |
| --- | --- | --- | --- |
| C1 | -2.741 | -6.949 | -0.081 |
| C2 | -2.527 | -4.364 | 0.859 |
| C3 | -2.350 | -2.228 | 1.638 |
| C4 | -2.133 | 0.377 | 2.520 |
| C5 | -0.820 | 2.139 | 0.657 |
| O6 | -1.618 | 4.260 | 0.333 |
| C7 | 1.505 | 1.153 | -0.662 |
| C8 | 2.892 | 3.179 | -2.134 |
| N9 | 3.876 | 5.095 | -0.406 |
| H10 | -3.077 | -8.261 | 1.465 |
| H11 | -1.011 | -7.518 | -1.038 |
| H12 | -4.297 | -7.112 | -1.415 |
| H13 | -3.977 | 1.182 | 2.944 |
| H14 | -1.017 | 0.427 | 4.261 |
| H15 | 0.903 | -0.394 | -1.890 |
| H16 | 2.743 | 0.316 | 0.762 |
| H17 | 4.487 | 2.310 | -3.104 |
| H18 | 1.627 | 3.953 | -3.577 |
| H19 | 2.432 | 6.199 | 0.184 |
| H20 | 5.110 | 6.236 | -1.314 |

SMILES: CC#CCC(=O)CCN

| atom | x (bohr) | y (bohr) | z (bohr) |
| --- | --- | --- | --- |
| C1 | -6.117 | 0.848 | -3.764 |
| O2 | -6.659 | -1.433 | -2.454 |
| C3 | -4.709 | -3.163 | -2.590 |
| O4 | -2.500 | -2.335 | -1.317 |
| C5 | -2.778 | -2.149 | 1.227 |
| C6 | -1.023 | -1.172 | 2.768 |
| C7 | 1.430 | -0.079 | 2.144 |
| C8 | 2.878 | 0.928 | 4.120 |
| C9 | 5.220 | 2.008 | 3.687 |
| C10 | 6.175 | 2.106 | 1.230 |
| C11 | 8.595 | 3.226 | 0.757 |
| N12 | 10.549 | 4.136 | 0.373 |
| C13 | 4.766 | 1.107 | -0.763 |
| C14 | 2.423 | 0.026 | -0.314 |
| H15 | -5.655 | 0.454 | -5.737 |
| H16 | -7.811 | 1.996 | -3.672 |
| H17 | -4.548 | 1.852 | -2.886 |
| H18 | -5.404 | -4.901 | -1.736 |
| H19 | -4.096 | -3.481 | -4.533 |
| H20 | -4.549 | -2.853 | 1.972 |
| H21 | -1.520 | -1.190 | 4.751 |
| H22 | 2.143 | 0.858 | 6.028 |
| H23 | 6.313 | 2.778 | 5.231 |
| H24 | 5.516 | 1.180 | -2.660 |
| H25 | 1.357 | -0.747 | -1.866 |

SMILES: COCO/C=C\c1ccc(C#N)cc1